Conformers (calculated, isolated molecules, atoms numbered as in the SMILES, hydrogens last, from a machine-learned potential, ±0.004 eV):

CN(C)c1ncccc1C(N)=O:

conformer  shape                                                     ΔE (eV)
1          C1-N2-C4-N5 -15°; C8-C9-C10-N11 153°; C9-C10-N11-H22 12°  0.000
2          C1-N2-C4-N5 8°; C8-C9-C10-N11 45°; C9-C10-N11-H22 178°    0.144

OB(O)[C@@H]1CCCOC1:

conformer  shape                                                                                                  ΔE (eV)
1          H10-O1-B2-O3 177°; O1-B2-O3-H11 178°; O1-B2-C4-C5 94°; B2 on C4 axial; hydrogen bond O1-H···O8 1.98 Å  0.000
2          H10-O1-B2-O3 -179°; O1-B2-O3-H11 -180°; O1-B2-C4-C5 -177°; B2 on C4 equatorial                         0.124
3          H10-O1-B2-O3 2°; O1-B2-O3-H11 0°; O1-B2-C4-C5 169°; B2 on C4 axial                                     0.141

NCc1cc(F)ccc1/C=N/O:

conformer  shape                                                                                                           ΔE (eV)
1          H13-N1-C2-C3 67°; N1-C2-C3-C4 102°; C8-C9-C10-N11 -168°; C10-N11-O12-H21 180°; hydrogen bond N1-H···N11 2.30 Å  0.000
2          H13-N1-C2-C3 -59°; N1-C2-C3-C4 111°; C8-C9-C10-N11 12°; C10-N11-O12-H21 179°                                    0.030
3          H13-N1-C2-C3 -73°; N1-C2-C3-C4 -9°; C8-C9-C10-N11 11°; C10-N11-O12-H21 -180°                                    0.065
4          H13-N1-C2-C3 57°; N1-C2-C3-C4 94°; C8-C9-C10-N11 1°; C10-N11-O12-H21 -179°                                      0.088

NCc1cc(F)ccc1/C=N\O:

conformer  shape                                                                           ΔE (eV)
1          H13-N1-C2-C3 -60°; N1-C2-C3-C4 108°; C8-C9-C10-N11 35°; C10-N11-O12-H21 176°    0.000
2          H13-N1-C2-C3 -55°; N1-C2-C3-C4 109°; C8-C9-C10-N11 -37°; C10-N11-O12-H21 -177°  0.020
3          H13-N1-C2-C3 -176°; N1-C2-C3-C4 58°; C8-C9-C10-N11 -122°; C10-N11-O12-H21 176°  0.030

COc1ccc(/C=C\N(C)C)cc1:

conformer  shape                                                   ΔE (eV)
1          C1-O2-C3-C4 0°; C5-C6-C7-C8 -160°; C7-C8-N9-C10 59°     0.000
2          C1-O2-C3-C4 179°; C5-C6-C7-C8 162°; C7-C8-N9-C10 172°   0.002
3          C1-O2-C3-C4 -179°; C5-C6-C7-C8 -54°; C7-C8-N9-C10 149°  0.049

CC(=O)C[N@@]1C[C@@H]1[C@@H]1CO1:

conformer  shape                                                   ΔE (eV)
1          C1-C2-C4-N5 -29°; C2-C4-N5-C6 -155°; C6-C7-C8-C9 -63°   0.000
2          C1-C2-C4-N5 29°; C2-C4-N5-C6 89°; C6-C7-C8-C9 173°      0.072
3          C1-C2-C4-N5 -60°; C2-C4-N5-C6 -150°; C6-C7-C8-C9 176°   0.073
4          C1-C2-C4-N5 -165°; C2-C4-N5-C6 -145°; C6-C7-C8-C9 177°  0.073
5          C1-C2-C4-N5 -65°; C2-C4-N5-C6 -152°; C6-C7-C8-C9 174°   0.074